Heats of reaction, calculated (isolated molecules, 298.15 K, ±3 kJ/mol):

reaction                                                       reaction enthalpy (kJ/mol)
c1scc2c1CCCN2 + ClCl → ClC1CCNc2cscc21 + Cl                    -129.4
c1scc2c1CCCN2 + ClCl → Clc1scc2c1CCCN2 + Cl                    -112.6
c1scc2c1CCN2 + O[N+](=O)[O-] → O=[N+]([O-])c1scc2c1NCC2 + O    -136.1
c1scc2c1CCN2 + ClCl → Clc1scc2c1CCN2 + Cl                      -109.6
c1scc2c1COCN2 + ClCl → ClC1OCNc2cscc21 + Cl                    -140.5
c1scc2c1COCN2 + O[N+](=O)[O-] → O=[N+]([O-])c1scc2c1COCN2 + O  -118.5